# Isomers (calculated, gas phase, 298.15 K)

## C3H6FNO (±0.7 kJ/mol)

isomer,ΔH relative to the lowest isomer listed (kJ/mol)
OC[C@H]1C[N@]1F,0.0
OC[C@H]1C[N@@]1F,4.9

## C11H13N (±2 kJ/mol)

isomer,ΔH relative to the lowest isomer listed (kJ/mol)
C=CC(=N)CCc1ccccc1,0.0
C=C/C=N/CCc1ccccc1,18.6
C#Cc1cccnc1C(C)(C)C,78.2

## C15H20N2OS2 (±1.3 kJ/mol)

isomer,ΔH relative to the lowest isomer listed (kJ/mol)
C=C[C@H]1S[C@H](CSc2ccc(/C=N/O)nc2)CC[C@@H]1C,0.0
C=C[C@H]1S[C@@H](CSc2ccc(/C=N/O)nc2)CC[C@H]1C,7.8
C=C[C@H]1S[C@H](CSc2ccc(/C=N/O)nc2)CC[C@H]1C,8.2
C=C[C@H]1S[C@H](CSc2ccc(/C=N\O)nc2)CC[C@H]1C,12.7

## C7H8O (±0.8 kJ/mol)

isomer,ΔH relative to the lowest isomer listed (kJ/mol)
C#C/C(=C\O)C1CC1,0.0
C#C/C(=C/O)C1CC1,5.6

## C12H18F5NO2S (±1.3 kJ/mol)

isomer,ΔH relative to the lowest isomer listed (kJ/mol)
CO[C@H]1CS[C@H](C(F)F)[C@H]2CN[C@H](OC(F)(F)F)C[C@@H]2C1,0.0
CO[C@H]1CS[C@H](C(F)F)[C@H]2CN[C@@H](OC(F)(F)F)C[C@H]2C1,2.4
CO[C@H]1CS[C@H](C(F)F)[C@@H]2CN[C@@H](OC(F)(F)F)C[C@@H]2C1,3.5
CO[C@H]1CS[C@H](C(F)F)[C@@H]2CN[C@H](OC(F)(F)F)C[C@@H]2C1,4.3

## C6H11NO3 (±0.8 kJ/mol)

isomer,ΔH relative to the lowest isomer listed (kJ/mol)
CC(=O)OC/N=C/CCO,0.0
CC(=O)OC/N=C\CCO,28.2

## C14H14O (±1 kJ/mol)

isomer,ΔH relative to the lowest isomer listed (kJ/mol)
C=C/C=C(/C=C)C(=O)Cc1ccccc1,0.0
C=C/C=C(\C=C)C(=O)Cc1ccccc1,1.3

## C7H12N2 (±0.8 kJ/mol)

isomer,ΔH relative to the lowest isomer listed (kJ/mol)
C#C[C@]1(C)NCC[C@@H]1N,0.0
C#C[C@]1(C)NCC[C@H]1N,4.1